Tautomers, calculated (gas phase, 298.15 K, from a machine-learned potential, ±2 kJ/mol)

tautomer A: tautomer B; ΔH (A to B) (kJ/mol); ΔG (A to B) (kJ/mol)
O=C1CCC(=CO)CC1S: O=CC1CCC(=O)C(S)C1; -30; -30
O=CC1CCC(O)=C(S)C1: O=CC1CCC(=O)C(S)C1; -16; -17
OC=C1CC=C(O)C(S)C1: O=CC1CCC(=O)C(S)C1; -64; -65
O=CC1CCC(O)C(=S)C1: O=CC1CCC(=O)C(S)C1; -32; -34
C#CC1C=C(O)N(Cc2ccccc2)C1: C#CC1CC(=O)N(Cc2ccccc2)C1; -119; -119
COC(=O)C1=CC=CCC=C1: COC(=O)C1C=CC=CC=C1; 11; 11
COC(O)=C1C=CC=CC=C1: COC(=O)C1C=CC=CC=C1; -95; -92
COC(O)=CSSCC(F)(F)F: COC(=O)CSSCC(F)(F)F; -87; -87
O=C(C=C1C=CNC=C1)OCO: O=C(Cc1ccncc1)OCO; -43; -44
OCOC(O)=Cc1ccncc1: O=C(Cc1ccncc1)OCO; -93; -92
C=C(O)c1cccc(C(=O)OCN)c1: CC(=O)c1cccc(C(=O)OCN)c1; -58; -58
OC1=CC(F)CN1C(F)(F)F: O=C1CC(F)CN1C(F)(F)F; -83; -84